Enthalpies of isomers, computed (isolated molecules, 298.15 K, from a machine-learned potential, ±1 kJ/mol):

C9H14N4S

isomer: ΔH relative to the lowest isomer listed (kJ/mol)
C(=N/c1csnn1)/N1CCCCCC1: 32
C(=N\c1csnn1)/N1CCCCCC1: 0

C9H10O4

CC(=O)O[C@@H](O)/C=C\c1ccco1: 4
CC(=O)O[C@@H](O)/C=C/c1ccco1: 0